Reaction enthalpies from bond strengths, computed (gas phase, 298.15 K, bond dissociation enthalpies in kJ/mol, ±2 kJ/mol)

C=CC(=O)OCC1CCC1 + hydrogen bromide (Br) → C=CC(=O)Br + hydroxymethylcyclobutane (OCC1CCC1): ΔH 56.9 kJ/mol
  broken: C-O in C=CC(=O)OCC1CCC1 415.6, Br-H in hydrogen bromide (Br) 364.7
  formed: C-Br in C=CC(=O)Br 287.2, O-H in hydroxymethylcyclobutane (OCC1CCC1) 436.2